Calculated positions (Å), relaxed positions (Å), forces (eV/Å, ±0.009) and work on the way back, half of force times distance (eV), distorted molecules. Atoms in the order of the SMILES, hydrogens last

## C=C(CO/C=C/c1ccccc1)C(N)=O

| atom | x (Å) | y (Å) | z (Å) | x0 (Å) | y0 (Å) | z0 (Å) | Fx (eV/Å) | Fy (eV/Å) | Fz (eV/Å) | work (eV) |
| --- | --- | --- | --- | --- | --- | --- | --- | --- | --- | --- |
| C1 | 3.542 | 2.347 | 1.456 | 3.579 | 2.296 | 1.515 | -5.319 | -3.377 | 6.467 | 0.178 |
| C2 | 3.056 | 1.832 | 0.405 | 3.034 | 1.818 | 0.395 | -2.869 | -0.168 | -4.972 | 0.058 |
| C3 | 1.904 | 0.929 | 0.411 | 1.881 | 0.865 | 0.436 | -0.617 | -1.737 | 4.089 | 0.114 |
| O4 | 0.773 | 1.564 | -0.091 | 0.760 | 1.453 | -0.224 | -2.758 | -2.369 | -1.257 | 0.233 |
| C5 | -0.419 | 0.637 | -0.256 | -0.371 | 0.702 | -0.263 | 2.913 | 0.641 | 0.760 | 0.088 |
| C6 | -0.465 | -0.694 | 0.286 | -0.548 | -0.523 | 0.249 | -0.854 | 7.363 | -3.852 | 0.736 |
| C7 | -1.691 | -1.266 | 0.195 | -1.815 | -1.260 | 0.161 | -6.057 | -1.427 | -2.458 | 0.413 |
| C8 | -2.667 | -0.906 | -0.850 | -2.776 | -1.005 | -0.824 | 0.674 | -3.947 | 5.150 | 0.226 |
| C9 | -3.887 | -1.664 | -0.712 | -3.970 | -1.713 | -0.850 | -1.869 | -0.647 | -0.343 | 0.117 |
| C10 | -4.359 | -2.697 | 0.209 | -4.225 | -2.702 | 0.096 | 7.366 | 4.445 | -0.719 | 0.523 |
| C11 | -3.149 | -2.809 | 1.107 | -3.269 | -2.981 | 1.065 | -25.087 | -15.635 | 0.334 | 2.843 |
| C12 | -2.176 | -2.285 | 1.159 | -2.076 | -2.267 | 1.095 | 22.752 | 15.202 | -2.566 | 1.357 |
| C13 | 3.566 | 2.305 | -1.101 | 3.656 | 2.212 | -0.917 | 9.233 | 3.144 | 16.072 | 1.748 |
| N14 | 3.076 | 1.854 | -2.055 | 2.935 | 1.873 | -2.022 | -4.120 | -2.945 | -15.947 | -0.001 |
| O15 | 4.690 | 2.728 | -0.914 | 4.741 | 2.758 | -0.980 | 1.237 | 1.723 | -1.501 | 0.107 |
| H16 | 3.102 | 2.105 | 2.682 | 3.175 | 2.041 | 2.485 | 0.835 | 0.219 | -3.974 | 0.415 |
| H17 | 4.322 | 2.839 | 1.611 | 4.443 | 2.941 | 1.460 | 6.503 | 4.611 | 0.246 | 0.610 |
| H18 | 1.672 | 0.546 | 1.540 | 1.618 | 0.645 | 1.472 | 0.565 | 1.109 | -2.118 | 0.112 |
| H19 | 2.186 | -0.012 | -0.040 | 2.133 | -0.074 | -0.069 | -0.317 | -0.271 | -0.980 | 0.031 |
| H20 | -1.117 | 1.284 | -0.869 | -1.160 | 1.238 | -0.769 | 0.542 | -1.476 | 1.098 | 0.077 |
| H21 | 0.262 | -0.912 | 0.912 | 0.249 | -1.009 | 0.793 | 3.275 | -1.545 | 2.742 | -0.110 |
| H22 | -2.443 | -0.199 | -1.583 | -2.582 | -0.265 | -1.588 | -0.173 | 0.686 | -1.238 | -0.008 |
| H23 | -4.579 | -1.419 | -1.459 | -4.699 | -1.502 | -1.620 | -1.060 | 0.348 | -1.192 | 0.145 |
| H24 | -5.179 | -3.344 | 0.124 | -5.152 | -3.254 | 0.070 | -0.879 | -0.430 | 0.002 | -0.031 |
| H25 | -3.234 | -3.652 | 1.809 | -3.450 | -3.752 | 1.800 | -0.483 | 0.240 | 0.211 | 0.039 |
| H26 | -1.379 | -2.306 | 1.801 | -1.339 | -2.486 | 1.855 | 1.364 | -1.431 | 2.371 | 0.220 |
| H27 | 2.143 | 1.904 | -1.912 | 1.947 | 1.718 | -1.927 | -4.209 | -0.810 | -0.465 | 0.491 |
| H28 | 3.358 | 2.255 | -3.122 | 3.279 | 2.234 | -2.895 | -0.588 | -1.515 | 4.039 | 0.498 |

Sum of the work: 11.229 eV. Energy above the relaxed shape: 10.646 eV

## O=C(O)C[C@@H]1O[C@@H]1CCl

| atom | x (Å) | y (Å) | z (Å) | x0 (Å) | y0 (Å) | z0 (Å) | Fx (eV/Å) | Fy (eV/Å) | Fz (eV/Å) | work (eV) |
| --- | --- | --- | --- | --- | --- | --- | --- | --- | --- | --- |
| O1 | 1.843 | 1.909 | -1.162 | 1.852 | 1.945 | -1.188 | 1.324 | 5.372 | -10.564 | 0.240 |
| C2 | 1.728 | 1.474 | -0.164 | 1.737 | 1.413 | -0.117 | -2.191 | -7.764 | 11.080 | 0.487 |
| O3 | 2.388 | 1.726 | 0.967 | 2.436 | 1.792 | 0.970 | 3.286 | 5.012 | -1.072 | 0.243 |
| C4 | 0.887 | 0.241 | 0.267 | 0.843 | 0.239 | 0.189 | 0.662 | -0.380 | -7.509 | 0.279 |
| C5 | -0.126 | 0.009 | -0.936 | -0.197 | 0.047 | -0.873 | -2.533 | -0.412 | 8.149 | 0.339 |
| O6 | -1.473 | 0.666 | -0.625 | -1.455 | 0.710 | -0.673 | 1.090 | 1.477 | -0.550 | 0.056 |
| C7 | -1.393 | -0.692 | -0.611 | -1.421 | -0.719 | -0.655 | -0.859 | -1.475 | -1.034 | 0.055 |
| C8 | -1.840 | -1.353 | 0.671 | -1.751 | -1.359 | 0.657 | 6.675 | 0.896 | 0.951 | 0.288 |
| Cl9 | -1.047 | -2.994 | 0.673 | -1.049 | -3.001 | 0.706 | -0.406 | 0.210 | 0.111 | 0.002 |
| H10 | 2.970 | 2.582 | 0.633 | 3.001 | 2.522 | 0.689 | -1.556 | -2.825 | 1.773 | 0.110 |
| H11 | 0.418 | 0.440 | 1.112 | 0.397 | 0.387 | 1.169 | -2.124 | 0.574 | 3.762 | 0.114 |
| H12 | 1.525 | -0.637 | 0.291 | 1.482 | -0.645 | 0.254 | 0.221 | 0.075 | 0.384 | -0.012 |
| H13 | 0.108 | 0.154 | -1.875 | 0.172 | 0.123 | -1.888 | 1.504 | 0.525 | -4.489 | 0.069 |
| H14 | -1.864 | -1.172 | -1.472 | -1.880 | -1.190 | -1.517 | -0.028 | -0.053 | 0.009 | 0.000 |
| H15 | -2.821 | -1.485 | 0.771 | -2.824 | -1.467 | 0.782 | -3.825 | -0.337 | 0.285 | 0.004 |
| H16 | -1.343 | -0.797 | 1.553 | -1.348 | -0.799 | 1.493 | -1.238 | -0.897 | -1.285 | 0.043 |

Sum of the work: 2.316 eV. Energy above the relaxed shape: 2.269 eV

## CN(/C=C/CO)CC=O

| atom | x (Å) | y (Å) | z (Å) | x0 (Å) | y0 (Å) | z0 (Å) | Fx (eV/Å) | Fy (eV/Å) | Fz (eV/Å) | work (eV) |
| --- | --- | --- | --- | --- | --- | --- | --- | --- | --- | --- |
| C1 | -0.561 | 2.020 | 1.100 | -0.546 | 2.036 | 1.116 | 2.604 | 1.788 | -1.778 | 0.020 |
| N2 | -0.576 | 0.636 | 0.940 | -0.534 | 0.597 | 0.927 | 1.496 | -3.012 | -0.840 | 0.096 |
| C3 | -0.617 | 0.201 | -0.378 | -0.769 | 0.122 | -0.348 | -4.208 | 3.202 | 0.724 | 0.204 |
| C4 | -0.346 | -0.963 | -0.849 | -0.396 | -1.057 | -0.872 | 1.331 | -4.518 | -2.149 | 0.204 |
| C5 | -0.803 | -1.420 | -2.225 | -0.791 | -1.447 | -2.255 | -0.499 | -0.635 | -0.819 | 0.018 |
| O6 | 0.278 | -1.654 | -3.151 | 0.337 | -1.579 | -3.118 | 2.781 | 4.841 | 1.984 | 0.296 |
| C7 | 0.332 | -0.204 | 1.717 | 0.377 | -0.130 | 1.757 | 2.672 | 12.168 | 1.552 | 0.541 |
| C8 | 1.799 | 0.029 | 1.421 | 1.842 | 0.003 | 1.387 | 1.884 | -1.868 | -1.681 | 0.093 |
| O9 | 2.236 | 0.676 | 0.479 | 2.256 | 0.717 | 0.511 | -0.710 | -0.275 | 1.544 | 0.012 |
| H10 | -1.394 | 2.418 | 0.586 | -1.374 | 2.461 | 0.552 | -0.801 | 0.533 | -0.799 | 0.017 |
| H11 | 0.409 | 2.582 | 0.727 | 0.383 | 2.510 | 0.792 | -1.687 | -1.112 | 0.713 | 0.085 |
| H12 | -0.728 | 2.229 | 2.085 | -0.708 | 2.257 | 2.171 | -0.144 | 0.776 | 2.767 | 0.128 |
| H13 | -1.432 | 0.798 | -0.896 | -1.374 | 0.793 | -0.948 | 1.457 | -0.449 | -0.031 | 0.044 |
| H14 | 0.276 | -1.731 | -0.341 | 0.238 | -1.748 | -0.332 | -0.377 | 0.784 | -0.213 | 0.000 |
| H15 | -1.507 | -0.712 | -2.694 | -1.500 | -0.714 | -2.655 | 0.181 | 0.097 | 0.444 | 0.009 |
| H16 | -1.286 | -2.408 | -2.311 | -1.275 | -2.421 | -2.276 | -0.201 | 0.383 | 1.001 | 0.014 |
| H17 | 0.867 | -0.738 | -2.869 | 0.895 | -0.812 | -2.967 | -1.846 | -3.927 | -1.748 | 0.205 |
| H18 | 0.282 | 0.216 | 2.756 | 0.279 | 0.209 | 2.793 | -0.195 | -0.551 | -0.373 | -0.005 |
| H19 | 0.094 | -1.084 | 1.763 | 0.123 | -1.194 | 1.759 | -2.537 | -9.564 | 0.119 | 0.489 |
| H20 | 2.548 | -0.677 | 1.999 | 2.533 | -0.604 | 2.004 | -1.203 | 1.340 | -0.413 | 0.057 |

Sum of the work: 2.528 eV. Energy above the relaxed shape: 2.435 eV

## C=CCc1cccc(CC(N)=O)c1

| atom | x (Å) | y (Å) | z (Å) | x0 (Å) | y0 (Å) | z0 (Å) | Fx (eV/Å) | Fy (eV/Å) | Fz (eV/Å) | work (eV) |
| --- | --- | --- | --- | --- | --- | --- | --- | --- | --- | --- |
| C1 | -0.561 | -3.424 | 0.761 | -0.561 | -3.424 | 0.761 | 0.033 | -0.002 | -0.014 | 0.000 |
| C2 | 0.622 | -3.393 | 0.149 | 0.622 | -3.393 | 0.149 | -0.020 | -0.036 | -0.001 | 0.000 |
| C3 | 1.434 | -2.157 | -0.131 | 1.434 | -2.157 | -0.131 | 0.015 | -0.021 | 0.000 | 0.000 |
| C4 | 0.798 | -0.883 | 0.344 | 0.798 | -0.883 | 0.344 | 0.013 | 0.007 | -0.005 | 0.000 |
| C5 | 1.028 | -0.409 | 1.635 | 1.028 | -0.409 | 1.635 | 0.663 | -0.651 | 0.457 | 0.000 |
| C6 | 0.398 | 0.746 | 2.085 | 0.398 | 0.746 | 2.085 | 3.262 | -3.366 | 1.924 | 0.000 |
| C7 | -0.370 | 1.260 | 1.178 | -0.469 | 1.440 | 1.248 | -5.491 | 9.798 | 3.559 | 1.278 |
| C8 | -0.711 | 0.986 | -0.048 | -0.711 | 0.986 | -0.048 | 0.055 | -2.536 | -4.077 | 0.000 |
| C9 | -1.603 | 1.757 | -0.979 | -1.603 | 1.757 | -0.979 | 0.007 | 0.171 | 0.343 | 0.000 |
| C10 | -0.930 | 2.834 | -1.825 | -0.930 | 2.834 | -1.825 | 0.077 | 0.024 | 0.014 | 0.000 |
| N11 | 0.360 | 3.120 | -1.521 | 0.360 | 3.120 | -1.521 | -0.035 | -0.044 | 0.013 | 0.000 |
| O12 | -1.540 | 3.407 | -2.706 | -1.540 | 3.407 | -2.706 | -0.016 | -0.033 | 0.025 | 0.000 |
| C13 | -0.072 | -0.175 | -0.483 | -0.072 | -0.175 | -0.483 | -0.021 | -0.543 | -0.903 | 0.000 |
| H14 | -1.041 | -2.522 | 1.115 | -1.041 | -2.522 | 1.115 | -0.004 | 0.005 | 0.002 | 0.000 |
| H15 | -1.075 | -4.360 | 0.921 | -1.075 | -4.360 | 0.921 | -0.005 | -0.007 | 0.000 | 0.000 |
| H16 | 1.065 | -4.324 | -0.189 | 1.065 | -4.324 | -0.189 | -0.011 | 0.024 | 0.011 | 0.000 |
| H17 | 2.416 | -2.274 | 0.336 | 2.416 | -2.274 | 0.336 | 0.003 | 0.004 | -0.003 | 0.000 |
| H18 | 1.619 | -2.099 | -1.206 | 1.619 | -2.099 | -1.206 | -0.003 | 0.002 | 0.002 | 0.000 |
| H19 | 1.698 | -0.952 | 2.290 | 1.698 | -0.952 | 2.290 | 0.046 | -0.103 | -0.059 | 0.000 |
| H20 | 0.580 | 1.103 | 3.089 | 0.580 | 1.103 | 3.089 | -0.264 | 0.235 | -0.215 | 0.000 |
| H21 | -0.959 | 2.338 | 1.600 | -0.959 | 2.338 | 1.600 | 1.543 | -2.812 | -1.127 | 0.000 |
| H22 | -2.389 | 2.269 | -0.422 | -2.389 | 2.269 | -0.422 | 0.012 | 0.004 | 0.034 | 0.000 |
| H23 | -2.101 | 1.094 | -1.685 | -2.101 | 1.094 | -1.685 | 0.057 | -0.036 | 0.066 | 0.000 |
| H24 | 0.830 | 3.816 | -2.069 | 0.830 | 3.816 | -2.069 | 0.010 | 0.006 | -0.002 | 0.000 |
| H25 | 0.861 | 2.603 | -0.823 | 0.861 | 2.603 | -0.823 | 0.002 | 0.026 | -0.012 | 0.000 |
| H26 | -0.260 | -0.537 | -1.487 | -0.260 | -0.537 | -1.487 | 0.070 | -0.116 | -0.033 | 0.000 |

Sum of the work: 1.278 eV. Energy above the relaxed shape: 1.401 eV

## CC#CN[C@@H](Cl)C(=O)O

| atom | x (Å) | y (Å) | z (Å) | x0 (Å) | y0 (Å) | z0 (Å) | Fx (eV/Å) | Fy (eV/Å) | Fz (eV/Å) | work (eV) |
| --- | --- | --- | --- | --- | --- | --- | --- | --- | --- | --- |
| C1 | 0.473 | 1.797 | 3.022 | 0.473 | 1.797 | 3.022 | 1.107 | 1.766 | 4.342 | 0.000 |
| C2 | 0.172 | 1.317 | 1.809 | 0.145 | 1.274 | 1.700 | -3.246 | -5.096 | -12.751 | 0.848 |
| C3 | -0.140 | 0.841 | 0.613 | -0.140 | 0.841 | 0.613 | 1.915 | 3.021 | 7.500 | 0.000 |
| N4 | -0.406 | 0.358 | -0.628 | -0.406 | 0.358 | -0.628 | 0.066 | 0.102 | 0.254 | 0.000 |
| C5 | 0.050 | -0.930 | -0.955 | 0.050 | -0.930 | -0.955 | 0.031 | -0.122 | -0.031 | 0.000 |
| Cl6 | -0.727 | -2.279 | 0.016 | -0.727 | -2.279 | 0.016 | 0.007 | 0.022 | -0.006 | 0.000 |
| C7 | -0.316 | -1.231 | -2.392 | -0.316 | -1.231 | -2.392 | -0.007 | 0.012 | -0.009 | 0.000 |
| O8 | -1.251 | -0.731 | -2.957 | -1.251 | -0.731 | -2.957 | 0.011 | -0.006 | 0.008 | 0.000 |
| O9 | 0.516 | -2.122 | -2.938 | 0.516 | -2.122 | -2.938 | -0.003 | 0.005 | 0.001 | 0.000 |
| H10 | 0.890 | 1.009 | 3.647 | 0.890 | 1.009 | 3.647 | 0.062 | 0.033 | 0.241 | 0.000 |
| H11 | 1.198 | 2.605 | 2.962 | 1.198 | 2.605 | 2.962 | 0.099 | 0.139 | 0.234 | 0.000 |
| H12 | -0.421 | 2.174 | 3.515 | -0.421 | 2.174 | 3.515 | -0.002 | 0.091 | 0.238 | 0.000 |
| H13 | -1.316 | 0.572 | -1.011 | -1.316 | 0.572 | -1.011 | -0.032 | 0.023 | -0.019 | 0.000 |
| H14 | 1.111 | -1.038 | -0.765 | 1.111 | -1.038 | -0.765 | -0.007 | 0.014 | -0.001 | 0.000 |
| H15 | 0.194 | -2.298 | -3.832 | 0.194 | -2.298 | -3.832 | 0.000 | 0.000 | 0.003 | 0.000 |

Sum of the work: 0.848 eV. Energy above the relaxed shape: 0.878 eV

## C1=CCOOC1

| atom | x (Å) | y (Å) | z (Å) | x0 (Å) | y0 (Å) | z0 (Å) | Fx (eV/Å) | Fy (eV/Å) | Fz (eV/Å) | work (eV) |
| --- | --- | --- | --- | --- | --- | --- | --- | --- | --- | --- |
| C1 | -0.235 | 0.422 | -1.023 | -0.244 | 0.380 | -1.046 | -2.325 | -1.787 | 0.661 | 0.040 |
| C2 | -1.076 | -0.339 | -0.256 | -1.051 | -0.342 | -0.274 | 3.443 | 1.744 | -0.320 | 0.043 |
| C3 | -0.552 | -0.792 | 1.075 | -0.572 | -0.817 | 1.062 | -0.185 | -1.539 | -0.549 | 0.025 |
| O4 | 0.864 | -0.720 | 1.188 | 0.837 | -0.720 | 1.160 | -0.578 | 0.400 | -0.433 | 0.014 |
| O5 | 1.154 | 0.677 | 0.885 | 1.157 | 0.671 | 0.880 | 0.313 | 0.142 | -0.096 | 0.000 |
| C6 | 1.073 | 0.809 | -0.532 | 1.097 | 0.801 | -0.529 | 1.475 | -0.524 | 0.647 | 0.021 |
| H7 | -0.504 | 0.687 | -2.019 | -0.534 | 0.693 | -2.040 | -0.181 | 0.227 | -0.551 | 0.009 |
| H8 | -2.011 | -0.644 | -0.582 | -2.049 | -0.614 | -0.590 | -1.548 | -0.435 | -0.482 | 0.025 |
| H9 | -0.776 | -1.870 | 1.179 | -0.766 | -1.883 | 1.189 | 0.206 | 0.364 | 0.089 | -0.001 |
| H10 | -1.033 | -0.284 | 1.877 | -1.050 | -0.275 | 1.883 | -0.278 | 0.556 | 0.808 | 0.007 |
| H11 | 1.275 | 1.847 | -0.712 | 1.265 | 1.866 | -0.698 | 0.079 | 0.698 | 0.022 | 0.006 |
| H12 | 1.898 | 0.239 | -1.012 | 1.909 | 0.240 | -0.999 | -0.422 | 0.157 | 0.202 | -0.001 |

Sum of the work: 0.189 eV. Energy above the relaxed shape: 0.187 eV